# Computed bond dissociation enthalpies (gas phase, 298.15 K, some bonds left out, machine-learned potential, ±0.02 eV)

## COC(O)(CC1CC1)C(F)(F)F

| bond | radicals formed | bond dissociation enthalpy (eV) |
| --- | --- | --- |
| C-O | [CH3] + [O]C(O)(CC1CC1)C(F)(F)F | 3.702 |
| C-C | CO[C](O)C(F)(F)F + [CH2]C1CC1 | 3.731 |
| C-O | C[O] + O[C](CC1CC1)C(F)(F)F | 3.791 |
| C-C | CO[C](O)CC1CC1 + F[C](F)F | 4.096 |
| C-H | COC(O)([CH]C1CC1)C(F)(F)F + [H] | 4.199 |
| C-H | [CH2]OC(O)(CC1CC1)C(F)(F)F + [H] | 4.235 |
| C-O | CO[C](CC1CC1)C(F)(F)F + [OH] | 4.284 |
| C-C | [CH2]C(O)(OC)C(F)(F)F + [CH]1CC1 | 4.341 |
| C-H | COC(O)(C[C]1CC1)C(F)(F)F + [H] | 4.648 |
| O-H | COC([O])(CC1CC1)C(F)(F)F + [H] | 4.713 |
| C-H | COC(O)(CC1[CH]C1)C(F)(F)F + [H] | 4.728 |
| C-F | COC(O)(CC1CC1)[C](F)F + [F] | 5.444 |

## COC(O)(CC1CCC1)c1ccncc1

| bond | radicals formed | bond dissociation enthalpy (eV) |
| --- | --- | --- |
| C-O | C[O] + O[C](CC1CCC1)c1ccncc1 | 3.400 |
| C-C | CO[C](O)c1ccncc1 + [CH2]C1CCC1 | 3.421 |
| C-O | [CH3] + [O]C(O)(CC1CCC1)c1ccncc1 | 3.658 |
| C-O | CO[C](CC1CCC1)c1ccncc1 + [OH] | 3.880 |
| C-C | [CH2]C(O)(OC)c1ccncc1 + [CH]1CCC1 | 4.009 |
| C-H | [CH2]OC(O)(CC1CCC1)c1ccncc1 + [H] | 4.239 |
| C-H | COC(O)(C[C]1CCC1)c1ccncc1 + [H] | 4.240 |
| C-H | COC(O)([CH]C1CCC1)c1ccncc1 + [H] | 4.280 |
| C-H | COC(O)(CC1C[CH]C1)c1ccncc1 + [H] | 4.347 |
| C-H | COC(O)(CC1[CH]CC1)c1ccncc1 + [H] | 4.359 |
| C-C | CO[C](O)CC1CCC1 + [c]1ccncc1 | 4.372 |
| O-H | COC([O])(CC1CCC1)c1ccncc1 + [H] | 4.638 |
| C-H | COC(O)(CC1CCC1)c1c[c]ncc1 + [H] | 4.650 |
| C-H | COC(O)(CC1CCC1)c1[c]cncc1 + [H] | 4.939 |

## COC(O)(CC=O)C(F)F

| bond | radicals formed | bond dissociation enthalpy (eV) |
| --- | --- | --- |
| C-C | CO[C](O)C(F)F + [CH2]C=O | 3.544 |
| C-C | [CH2]C(O)(OC)C(F)F + [CH]=O | 3.697 |
| C-O | [CH3] + [O]C(O)(CC=O)C(F)F | 3.746 |
| C-O | C[O] + O=CC[C](O)C(F)F | 3.754 |
| C-C | CO[C](O)CC=O + F[CH]F | 3.831 |
| C-H | COC(O)(C[C]=O)C(F)F + [H] | 3.929 |
| C-H | COC(O)([CH]C=O)C(F)F + [H] | 4.080 |
| C-H | [CH2]OC(O)(CC=O)C(F)F + [H] | 4.246 |
| C-O | CO[C](CC=O)C(F)F + [OH] | 4.292 |
| C-H | COC(O)(CC=O)[C](F)F + [H] | 4.422 |
| O-H | COC([O])(CC=O)C(F)F + [H] | 4.865 |
| C-F | COC(O)([CH]F)CC=O + [F] | 5.344 |

## COC(O)(CC=O)P(C)C

| bond | radicals formed | bond dissociation enthalpy (eV) |
| --- | --- | --- |
| C-P | CO[C](O)CC=O + C[P]C | 2.722 |
| C-P | COC(O)(CC=O)[P]C + [CH3] | 3.216 |
| C-C | CO[C](O)P(C)C + [CH2]C=O | 3.281 |
| C-O | C[O] + CP(C)[C](O)CC=O | 3.517 |
| C-C | [CH2]C(O)(OC)P(C)C + [CH]=O | 3.532 |
| C-H | COC(O)([CH]C=O)P(C)C + [H] | 3.924 |
| C-H | COC(O)(C[C]=O)P(C)C + [H] | 3.950 |
| C-O | CO[C](CC=O)P(C)C + [OH] | 4.029 |
| C-H | [CH2]OC(O)(CC=O)P(C)C + [H] | 4.145 |
| C-H | [CH2]P(C)C(O)(CC=O)OC + [H] | 4.263 |

## COC(O)(CCC#N)C(F)F

| bond | radicals formed | bond dissociation enthalpy (eV) |
| --- | --- | --- |
| C-C | [CH2]C(O)(OC)C(F)F + [CH2]C#N | 3.660 |
| C-O | [CH3] + N#CCCC([O])(O)C(F)F | 3.768 |
| C-O | C[O] + N#CCC[C](O)C(F)F | 3.812 |
| C-C | CO[C](O)C(F)F + [CH2]CC#N | 3.867 |
| C-C | CO[C](O)CCC#N + F[CH]F | 3.903 |
| C-H | COC(O)(C[CH]C#N)C(F)F + [H] | 4.056 |
| C-H | [CH2]OC(O)(CCC#N)C(F)F + [H] | 4.225 |
| C-O | CO[C](CCC#N)C(F)F + [OH] | 4.301 |
| C-H | COC(O)([CH]CC#N)C(F)F + [H] | 4.375 |
| C-H | COC(O)(CCC#N)[C](F)F + [H] | 4.432 |
| O-H | COC([O])(CCC#N)C(F)F + [H] | 4.821 |
| C-F | COC(O)([CH]F)CCC#N + [F] | 5.188 |
| C-C | [CH2]CC(O)(OC)C(F)F + [C]#N | 5.202 |

## COC(O)(CCC(=O)O)c1ccc(F)cc1

| bond | radicals formed | bond dissociation enthalpy (eV) |
| --- | --- | --- |
| C-O | C[O] + O=C(O)CC[C](O)c1ccc(F)cc1 | 3.415 |
| C-C | CO[C](O)c1ccc(F)cc1 + [CH2]CC(=O)O | 3.606 |
| C-O | [CH3] + [O]C(O)(CCC(=O)O)c1ccc(F)cc1 | 3.764 |
| C-C | [CH2]C(O)(OC)c1ccc(F)cc1 + [CH2]C(=O)O | 3.908 |
| C-O | CO[C](CCC(=O)O)c1ccc(F)cc1 + [OH] | 4.057 |
| C-H | COC(O)(C[CH]C(=O)O)c1ccc(F)cc1 + [H] | 4.081 |
| C-C | [CH2]CC(O)(OC)c1ccc(F)cc1 + O=[C]O | 4.107 |
| C-H | [CH2]OC(O)(CCC(=O)O)c1ccc(F)cc1 + [H] | 4.232 |
| C-H | COC(O)([CH]CC(=O)O)c1ccc(F)cc1 + [H] | 4.323 |
| C-C | CO[C](O)CCC(=O)O + Fc1cc[c]cc1 | 4.401 |
| O-H | COC([O])(CCC(=O)O)c1ccc(F)cc1 + [H] | 4.748 |
| O-H | COC(O)(CCC([O])=O)c1ccc(F)cc1 + [H] | 4.798 |
| C-O | COC(O)(CC[C]=O)c1ccc(F)cc1 + [OH] | 4.826 |
| C-H | COC(O)(CCC(=O)O)c1[c]cc(F)cc1 + [H] | 4.952 |
| C-H | COC(O)(CCC(=O)O)c1c[c]c(F)cc1 + [H] | 4.985 |
| C-F | COC(O)(CCC(=O)O)c1cc[c]cc1 + [F] | 5.499 |